Isomers (computed, isolated molecules, 298.15 K):

C14H24N4O3SSi (±1.4 kJ/mol):

isomer: enthalpy above the lowest of these (kJ/mol)
- C[Si](C)(C)[C@H]1CCC[C@H](NS(=O)(=O)c2ccc(/C=N/O)nn2)C1: 0
- C[Si](C)(C)[C@H]1CCC[C@@H](NS(=O)(=O)c2ccc(/C=N/O)nn2)C1: 0
- C[Si](C)(C)[C@H]1CCC[C@@H](NS(=O)(=O)c2ccc(/C=N\O)nn2)C1: 5

C19H31NO4 (±1.4 kJ/mol):

- CC[C@H](Oc1cc(N(C)C)ccc1CO[C@@H](C)C(C)C)C(=O)OC: 0
- CC[C@H](Oc1cc(N(C)C)ccc1CO[C@H](C)C(C)C)C(=O)OC: 0

C16H28N2Si (±3 kJ/mol):

- C[Si](C)(C)c1ccc(CCC2CCCCCC2)nn1: 0
- CN(C)C1(CCCc2cncc([Si](C)(C)C)c2)CC1: 43

C16H30BrNOS2 (±1.3 kJ/mol):

- CS[C@H](C)N(C)[C@H]1CC[C@@H](CCC[C@H]2CCOCS2)[C@@H]1Br: 10
- CS[C@H](C)N(C)[C@@H]1CC[C@H](CCC[C@H]2CCOCS2)[C@@H]1Br: 0
- CS[C@H](C)N(C)[C@H]1CC[C@H](CCC[C@H]2CCOCS2)[C@H]1Br: 9

C18H34N2O3 (±1.4 kJ/mol):

- COC(=O)[C@]1(C)C[C@@H](CCO)C[C@]2(NN)[C@@H]1CCC[C@@H]2C(C)C: 0
- COC(=O)[C@]1(C)C[C@H](CCO)C[C@]2(NN)[C@@H]1CCC[C@@H]2C(C)C: 27
- COC(=O)[C@]1(C)C[C@@H](CCO)C[C@]2(NN)[C@H](C(C)C)CCC[C@H]21: 24
- COC(=O)[C@]1(C)C[C@H](CCO)C[C@@]2(NN)[C@H](C(C)C)CCC[C@@H]21: 8

C3H6N4O (±1.5 kJ/mol):

- CN(C)c1nnon1: 256
- CN(C)c1nnno1: 194
- OCCn1cnnn1: 134
- Nc1[nH]ncc1NO: 200
- NCc1nnoc1N: 134
- CNCc1nnon1: 262
- CNCc1nnno1: 212
- Cn1nnc(CO)n1: 118
- NCc1n[nH]c(O)n1: 0
- COCc1nn[nH]n1: 164

C14H14BrN5O2 (±1.3 kJ/mol):

- CCc1cnc(NC(=O)[C@H]2c3nc(Br)ncc3C[C@H]2O)cn1: 0
- CCc1cnc(NC(=O)[C@H]2c3nc(Br)ncc3C[C@@H]2O)cn1: 0

C9H7NO3 (±2 kJ/mol):

- N#CCOC(=O)c1cccc(O)c1: 0
- C#CCOc1cccc([N+](=O)[O-])c1: 457
- N#CCOc1cccc(C(=O)O)c1: 3
- O=C/C=C/c1cccc([N+](=O)[O-])c1: 300